Tautomers (computed, isolated molecules, 298.15 K, from a machine-learned potential, ±0.5 kcal/mol):

tautomer A,tautomer B,ΔH (A to B) (kcal/mol),ΔG (A to B) (kcal/mol)
N#CC1=C(O)CCC(CO)C1,N#CC1CC(CO)CCC1=O,-1.4,-1.4
N#CC1CC(CO)CC=C1O,N#CC1CC(CO)CCC1=O,-8.9,-8.9
N#CC1CC(Cc2ccccc2)CC=C1O,N#CC1CC(Cc2ccccc2)CCC1=O,-8.9,-8.9
N#CC1=C(O)CCC(Cc2ccccc2)C1,N#CC1CC(Cc2ccccc2)CCC1=O,-1.4,-1.5
N#CC1CC(O)CC=C1O,N#CC1CC(O)CCC1=O,-8.9,-8.9
N#CC1=C(O)CCC(O)C1,N#CC1CC(O)CCC1=O,-1.6,-1.6
N#CC1=C(O)CCC([N+](=O)[O-])C1,N#CC1CC([N+](=O)[O-])CCC1=O,-0.5,-0.3
N#CC1=C(O)CCC(=[N+]([O-])O)C1,N#CC1CC([N+](=O)[O-])CCC1=O,-11.5,-11.1
N#CC1CC(=[N+]([O-])O)CCC1=O,N#CC1CC([N+](=O)[O-])CCC1=O,-11.8,-11.3
N#CC1CC([N+](=O)[O-])CC=C1O,N#CC1CC([N+](=O)[O-])CCC1=O,-7.8,-7.6